Enthalpies of homolysis (calculated, gas phase, 298.15 K, machine-learned potential, ±0.6 kcal/mol):

**CSC1CSCCC1F**

| bond | radicals formed | enthalpy of homolysis (kcal/mol) |
| --- | --- | --- |
| C-F | CSC1[CH]CCSC1 + [F] | 114.1 |
| C-H | CSC1CSC[CH]C1F + [H] | 99.2 |
| C-H | CSC1CSCC[C]1F + [H] | 97.5 |
| C-H | CSC1CS[CH]CC1F + [H] | 94.0 |
| C-H | [CH2]SC1CSCCC1F + [H] | 93.7 |
| C-H | CSC1[CH]SCCC1F + [H] | 92.8 |
| C-H | CS[C]1CSCCC1F + [H] | 92.4 |
| C-S | [CH3] + FC1CCSCC1[S] | 72.8 |
| C-S | C[S] + FC1[CH]CSCC1 | 71.6 |

**CCN(C)C=CC(=O)O**

| bond | radicals formed | enthalpy of homolysis (kcal/mol) |
| --- | --- | --- |
| C-H | CCN(C)C=[C]C(=O)O + [H] | 114.7 |
| C-C | [CH]=CN(C)CC + O=[C]O | 111.9 |
| O-H | CCN(C)C=CC([O])=O + [H] | 108.5 |
| C-O | CCN(C)C=C[C]=O + [OH] | 107.5 |
| C-H | CCN(C)[C]=CC(=O)O + [H] | 107.3 |
| C-N | CC[N]C + [CH]=CC(=O)O | 102.8 |
| C-H | [CH2]CN(C)C=CC(=O)O + [H] | 102.2 |
| C-H | C[CH]N(C)C=CC(=O)O + [H] | 92.3 |
| C-H | [CH2]N(C=CC(=O)O)CC + [H] | 91.5 |
| C-C | [CH3] + [CH2]N(C)C=CC(=O)O | 81.1 |
| C-N | [CH2]C + C[N]C=CC(=O)O | 73.8 |
| C-N | CC[N]C=CC(=O)O + [CH3] | 72.1 |

**O=[N+]([O-])C1CCC(Oc2ccccc2)CC1**

| bond | radicals formed | enthalpy of homolysis (kcal/mol) |
| --- | --- | --- |
| C-H | O=[N+]([O-])C1CCC(Oc2cc[c]cc2)CC1 + [H] | 113.8 |
| C-H | O=[N+]([O-])C1CCC(Oc2c[c]ccc2)CC1 + [H] | 112.5 |
| C-H | O=[N+]([O-])C1CCC(Oc2[c]cccc2)CC1 + [H] | 111.9 |
| C-O | [O]C1CCC([N+](=O)[O-])CC1 + [c]1ccccc1 | 102.7 |
| C-H | O=[N+]([O-])C1C[CH]C(Oc2ccccc2)CC1 + [H] | 100.0 |
| C-H | O=[N+]([O-])C1[CH]CC(Oc2ccccc2)CC1 + [H] | 99.4 |
| C-H | O=[N+]([O-])C1CC[C](Oc2ccccc2)CC1 + [H] | 96.0 |
| C-H | O=[N+]([O-])[C]1CCC(Oc2ccccc2)CC1 + [H] | 94.0 |
| C-O | O=[N+]([O-])C1CC[CH]CC1 + [O]c1ccccc1 | 68.2 |
| C-N | O=[N+][O-] + [CH]1CCC(Oc2ccccc2)CC1 | 62.8 |

**COC1CCC(C(F)(F)F)C(CN)C1**

| bond | radicals formed | enthalpy of homolysis (kcal/mol) |
| --- | --- | --- |
| C-F | COC1CCC([C](F)F)C(CN)C1 + [F] | 127.0 |
| C-H | COC1[CH]CC(C(F)(F)F)C(CN)C1 + [H] | 100.6 |
| C-H | COC1[CH]C(CN)C(C(F)(F)F)CC1 + [H] | 100.4 |
| N-H | COC1CCC(C(F)(F)F)C(C[NH])C1 + [H] | 100.3 |
| C-C | COC1CC[CH]C(CN)C1 + F[C](F)F | 100.1 |
| C-H | COC1C[CH]C(C(F)(F)F)C(CN)C1 + [H] | 100.0 |
| C-H | COC1CC[C](C(F)(F)F)C(CN)C1 + [H] | 99.8 |
| C-H | COC1CCC(C(F)(F)F)[C](CN)C1 + [H] | 97.5 |
| C-H | [CH2]OC1CCC(C(F)(F)F)C(CN)C1 + [H] | 96.1 |
| C-H | CO[C]1CCC(C(F)(F)F)C(CN)C1 + [H] | 95.5 |
| C-H | COC1CCC(C(F)(F)F)C([CH]N)C1 + [H] | 93.6 |
| C-N | [CH2]C1CC(OC)CCC1C(F)(F)F + [NH2] | 86.9 |
| C-O | C[O] + NCC1C[CH]CCC1C(F)(F)F | 86.8 |
| C-O | [CH3] + NCC1CC([O])CCC1C(F)(F)F | 84.1 |
| C-C | COC1C[CH]C(C(F)(F)F)CC1 + [CH2]N | 81.1 |

**CC(C)(C)c1cccc(OCC2CC2)c1**

| bond | radicals formed | enthalpy of homolysis (kcal/mol) |
| --- | --- | --- |
| C-H | CC(C)(C)c1cc[c]c(OCC2CC2)c1 + [H] | 112.8 |
| C-H | CC(C)(C)c1[c]ccc(OCC2CC2)c1 + [H] | 112.3 |
| C-H | CC(C)(C)c1c[c]cc(OCC2CC2)c1 + [H] | 112.1 |
| C-H | CC(C)(C)c1[c]c(OCC2CC2)ccc1 + [H] | 111.2 |
| C-H | CC(C)(C)c1cccc(OCC2[CH]C2)c1 + [H] | 109.1 |
| C-H | CC(C)(C)c1cccc(OC[C]2CC2)c1 + [H] | 107.8 |
| C-H | [CH2]C(C)(C)c1cccc(OCC2CC2)c1 + [H] | 102.0 |
| C-O | CC(C)(C)c1c[c]ccc1 + [O]CC1CC1 | 101.3 |
| C-C | C[C](C)C + [c]1cccc(OCC2CC2)c1 | 98.1 |
| C-C | [CH2]Oc1cccc(C(C)(C)C)c1 + [CH]1CC1 | 97.0 |
| C-H | CC(C)(C)c1cccc(O[CH]C2CC2)c1 + [H] | 94.5 |
| C-C | [CH3] + C[C](C)c1cccc(OCC2CC2)c1 | 76.0 |
| C-O | CC(C)(C)c1cccc([O])c1 + [CH2]C1CC1 | 63.9 |